**Bonds broken and formed (computed, gas phase, 298.15 K, bond dissociation enthalpies in kcal/mol, machine-learned potential, ±0.5 kcal/mol)**

C=CCC(=O)OCSC + chloromethane, CCl → methane, C + C=CCC(=O)OCSCCl: ΔH -2.2 kcal/mol
  broken: H-C in C=CCC(=O)OCSC 95.9, C-Cl in chloromethane, CCl 83.6
  formed: H-C in methane, C 104.7, C-Cl in C=CCC(=O)OCSCCl 77.0